Effects of one substituent, computed (gas phase, 298.15 K, ±2 kJ/mol)

**Addition of hydrogen cyanide to the carbonyl group with C#N**

substituent: molecule, product, reaction enthalpy (kJ/mol)
- ethyl: CCCC(=O)C[Si](C)(C)C, CCCC(O)(C#N)C[Si](C)(C)C, -30
- carbamoyl: C[Si](C)(C)CC(=O)CC(N)=O, C[Si](C)(C)CC(O)(C#N)CC(N)=O, -37
- 2-thienyl: C[Si](C)(C)CC(=O)Cc1cccs1, C[Si](C)(C)CC(O)(C#N)Cc1cccs1, -40
- cyanomethyl: C[Si](C)(C)CC(=O)CCC#N, C[Si](C)(C)CC(O)(C#N)CCC#N, -25
- methoxycarbonyl: COC(=O)CC(=O)C[Si](C)(C)C, COC(=O)CC(O)(C#N)C[Si](C)(C)C, -43
- H: CC(=O)C[Si](C)(C)C, CC(O)(C#N)C[Si](C)(C)C, -29
- hydroxymethyl: C[Si](C)(C)CC(=O)CCO, C[Si](C)(C)CC(O)(C#N)CCO, -35

**Bond dissociation enthalpy**

substituent: molecule, product, bond dissociation enthalpy (kJ/mol)
- nitro: C#CCNC(=O)NC[N+](=O)[O-], C#CC[N]C(=O)NC[N+](=O)[O-] + [H], 437
- dimethylamino: C#CCNC(=O)NCN(C)C, C#CC[N]C(=O)NCN(C)C + [H], 439
- methyl: C#CCNC(=O)NCC, C#CC[N]C(=O)NCC + [H], 425
- fluoro: C#CCNC(=O)NCF, C#CC[N]C(=O)NCF + [H], 440
- formyl: C#CCNC(=O)NCC=O, C#CC[N]C(=O)NCC=O + [H], 431
- amino: C#CCNC(=O)NCN, C#CC[N]C(=O)NCN + [H], 428
- acetyl: C#CCNC(=O)NCC(C)=O, C#CC[N]C(=O)NCC(C)=O + [H], 430
- tert-butyl: C#CCNC(=O)NCC(C)(C)C, C#CC[N]C(=O)NCC(C)(C)C + [H], 424
- methylthio: C#CCNC(=O)NCSC, C#CC[N]C(=O)NCSC + [H], 429
- H: C#CCNC(=O)NC, C#CC[N]C(=O)NC + [H], 425
- mercapto: C#CCNC(=O)NCS, C#CC[N]C(=O)NCS + [H], 431
- trifluoromethyl: C#CCNC(=O)NCC(F)(F)F, C#CC[N]C(=O)NCC(F)(F)F + [H], 431
- aminomethyl: C#CCNC(=O)NCCN, C#CC[N]C(=O)NCCN + [H], 428
- methylsulfonyl: C#CCNC(=O)NCS(C)(=O)=O, C#CC[N]C(=O)NCS(C)(=O)=O + [H], 437
- cyano: C#CCNC(=O)NCC#N, C#CC[N]C(=O)NCC#N + [H], 433
- benzyl: C#CCNC(=O)NCCc1ccccc1, C#CC[N]C(=O)NCCc1ccccc1 + [H], 429
- acetamido: C#CCNC(=O)NCNC(C)=O, C#CC[N]C(=O)NCNC(C)=O + [H], 435
- phenyl: C#CCNC(=O)NCc1ccccc1, C#CC[N]C(=O)NCc1ccccc1 + [H], 427
- ethyl: C#CCNC(=O)NCCC, C#CC[N]C(=O)NCCC + [H], 425
- bromo: C#CCNC(=O)NCBr, C#CC[N]C(=O)NCBr + [H], 439

- 4-methoxyphenyl: COc1ccc(C(O)CB(O)O)cc1, COc1ccc([CH]O)cc1 + [CH2]B(O)O, 313
- phenoxy: OB(O)CC(O)Oc1ccccc1, [CH2]B(O)O + O[CH]Oc1ccccc1, 368
- hydroxymethyl: OCC(O)CB(O)O, O[CH]CO + [CH2]B(O)O, 357
- allyl: C=CCC(O)CB(O)O, C=CC[CH]O + [CH2]B(O)O, 352
- propynyl: CC#CC(O)CB(O)O, CC#C[CH]O + [CH2]B(O)O, 310
- methoxycarbonyl: COC(=O)C(O)CB(O)O, COC(=O)[CH]O + [CH2]B(O)O, 313
- H: OCCB(O)O, [CH2]O + [CH2]B(O)O, 356
- methoxy: COC(O)CB(O)O, CO[CH]O + [CH2]B(O)O, 368